# Bond strengths (computed, gas phase, 298.15 K, from a machine-learned potential, ±2 kJ/mol)

## CN(C)C1CCCC1C1CC1

bond: radicals formed | bond dissociation enthalpy (kJ/mol)
C-N: C[N]C + [CH]1CCCC1C1CC1 | 316
C-N: methyl radical, [CH3] + C[N]C1CCCC1C1CC1 | 319
C-H: CN(C)[C]1CCCC1C1CC1 + hydrogen atom, [H] | 376
C-H: [CH2]N(C)C1CCCC1C1CC1 + hydrogen atom, [H] | 381
C-H: CN(C)C1CCC[C]1C1CC1 + hydrogen atom, [H] | 385
C-C: CN(C)C1[CH]CCC1 + [CH]1CC1 | 398
C-H: CN(C)C1C[CH]CC1C1CC1 + hydrogen atom, [H] | 404
C-H: CN(C)C1CC[CH]C1C1CC1 + hydrogen atom, [H] | 408
C-H: CN(C)C1[CH]CCC1C1CC1 + hydrogen atom, [H] | 414
C-H: CN(C)C1CCCC1[C]1CC1 + hydrogen atom, [H] | 438
C-H: CN(C)C1CCCC1C1[CH]C1 + hydrogen atom, [H] | 453

## CSc1cc(C)cnn1

C-S: methyl radical, [CH3] + Cc1cnnc([S])c1 | 315
C-S: C[S] + Cc1c[c]nnc1 | 359
C-H: [CH2]c1cnnc(SC)c1 + hydrogen atom, [H] | 380
C-H: [CH2]Sc1cc(C)cnn1 + hydrogen atom, [H] | 399
C-C: CSc1c[c]cnn1 + methyl radical, [CH3] | 433
C-H: CSc1cc(C)[c]nn1 + hydrogen atom, [H] | 453
C-H: CSc1[c]c(C)cnn1 + hydrogen atom, [H] | 467

## C=C([SiH3])C=CC#CC

C-Si: C=[C]C=CC#CC + [SiH3] | 345
C-H: [CH2]C#CC=CC(=C)[SiH3] + hydrogen atom, [H] | 361
Si-H: C=C([SiH2])C=CC#CC + hydrogen atom, [H] | 381
C-H: C=C([SiH3])C=[C]C#CC + hydrogen atom, [H] | 420
C-H: C=C([SiH3])[C]=CC#CC + hydrogen atom, [H] | 432
C-H: [CH]=C([SiH3])C=CC#CC + hydrogen atom, [H] | 456
C-C: C=[C][SiH3] + [CH]=CC#CC | 461
C-C: [C]#CC=CC(=C)[SiH3] + methyl radical, [CH3] | 509
C-C: [CH]=CC(=C)[SiH3] + [C]#CC | 579